Relaxed molecules, calculated positions (Å). Atoms in the order of the SMILES, hydrogens last

**C#CC[C@H]1C=CCC[C@H]1Cc1ccccc1**

Double bond: C5=C6
Triple bond: C1#C2
Aromatic bonds: C11:C12, C11:C16, C12:C13, C13:C14, C14:C15, C15:C16

atom x y z
C1 -3.19 2.60 -0.04
C2 -3.14 1.43 0.23
C3 -3.03 0.01 0.57
C4 -1.78 -0.31 1.41
C5 -1.74 -1.79 1.69
C6 -0.60 -2.49 1.78
C7 0.75 -1.88 1.62
C8 0.69 -0.35 1.62
C9 -0.47 0.18 0.78
C10 -0.34 -0.21 -0.70
C11 0.94 0.31 -1.31
C12 1.99 -0.54 -1.65
C13 3.17 -0.03 -2.19
C14 3.32 1.33 -2.39
C15 2.27 2.19 -2.07
C16 1.09 1.68 -1.53
H17 -3.26 3.63 -0.28
H18 -3.02 -0.58 -0.35
H19 -3.92 -0.29 1.13
H20 -1.90 0.22 2.36
H21 -2.69 -2.30 1.84
H22 -0.66 -3.56 1.98
H23 1.20 -2.24 0.69
H24 1.41 -2.23 2.42
H25 1.64 0.06 1.26
H26 0.56 -0.01 2.65
H27 -0.46 1.27 0.83
H28 -1.18 0.20 -1.25
H29 -0.38 -1.30 -0.81
H30 1.88 -1.61 -1.50
H31 3.98 -0.71 -2.44
H32 4.23 1.73 -2.81
H33 2.37 3.25 -2.23
H34 0.28 2.35 -1.28

**O=C1N[C@H](CO)[C@@H]1S**

Double bond: O1=C2

C4 [C@H]: H10, C5, C7 anticlockwise seen from N3

atom x y z
O1 2.01 -1.77 0.38
C2 0.98 -1.29 0.01
N3 0.53 -0.80 -1.19
C4 -0.69 -0.19 -0.63
C5 -0.69 1.33 -0.62
O6 0.55 1.90 -0.27
C7 -0.35 -0.93 0.70
S8 -0.16 0.02 2.22
H9 1.08 -0.51 -1.98
H10 -1.60 -0.55 -1.10
H11 -1.50 1.67 0.04
H12 -0.91 1.69 -1.63
H13 0.69 1.71 0.67
H14 -0.98 -1.80 0.87
H15 1.05 -0.48 2.51